A molecule relaxed and distorted, computed positions (Å). Atoms in the order of the SMILES, hydrogens last

**C=CCC[C@@H](CN)CC(C)=O**

Relaxed:
28
positions
C -0.315 3.783 2.670
C 0.153 2.536 2.633
C -0.467 1.420 1.852
C 0.492 0.866 0.796
C -0.005 -0.393 0.087
C -1.322 -0.135 -0.641
N -1.678 -1.263 -1.504
C 1.045 -0.906 -0.892
C 0.878 -2.370 -1.250
C 1.288 -2.770 -2.640
O 0.479 -3.178 -0.438
H 0.179 4.554 3.243
H -1.208 4.061 2.126
H 1.054 2.294 3.187
H -1.387 1.778 1.389
H -0.743 0.607 2.532
H 1.446 0.638 1.279
H 0.698 1.646 0.057
H -0.165 -1.175 0.835
H -1.196 0.743 -1.282
H -2.099 0.106 0.090
H -1.822 -2.095 -0.945
H -2.547 -1.072 -1.983
H 1.051 -0.303 -1.802
H 2.041 -0.820 -0.446
H 0.609 -2.293 -3.347
H 2.295 -2.409 -2.853
H 1.245 -3.849 -2.751

1.685 eV higher:
28
positions
C -0.341 3.756 2.677
C 0.131 2.532 2.600
C -0.522 1.330 1.853
C 0.441 0.936 0.823
C 0.035 -0.406 0.059
C -1.332 -0.159 -0.672
N -1.675 -1.309 -1.527
C 1.003 -0.843 -0.853
C 0.907 -2.415 -1.260
C 1.289 -2.811 -2.608
O 0.476 -3.217 -0.458
H 0.240 4.526 3.290
H -1.191 4.088 2.094
H 0.971 2.306 3.192
H -1.413 1.790 1.397
H -0.801 0.593 2.489
H 1.429 0.630 1.284
H 0.726 1.597 0.106
H -0.253 -1.198 0.798
H -1.247 0.781 -1.329
H -2.068 0.096 0.118
H -1.847 -2.163 -0.917
H -2.461 -1.045 -1.942
H 1.019 -0.338 -1.770
H 2.035 -0.827 -0.387
H 0.606 -2.315 -3.367
H 2.307 -2.388 -2.890
H 1.255 -3.855 -2.769